**Isomers of C8H11NO3 (computed, isolated molecules, 298.15 K, from a machine-learned potential, ±2 kJ/mol)**

| isomer | relative enthalpy (kJ/mol) |
| --- | --- |
| CC(=O)C/C=C(/C1CC1)[N+](=O)[O-] | 463.7 |
| C=CC/C=N/OC(=O)C[C@H]1CO1 | 399.7 |
| C#CN1CCO[C@H](C(=O)OC)C1 | 321.6 |
| C#CCCC(=O)[C@H](O)NC(C)=O | 190.1 |
| COC(=O)c1cocc1N(C)C | 176.6 |
| N#CC[C@H]1C(=O)OC[C@@H]1CCO | 81.1 |
| CC(=O)C[C@H](C#N)COC(C)=O | 57.5 |
| CC(=O)[C@H]1CC[C@H](C(N)=O)C1=O | 0.0 |